Computed reaction thermochemistry (gas phase, 298.15 K, ±0.5 kcal/mol)

reaction: type | reaction enthalpy (kcal/mol)
NCC1CCC1[SiH3] + ClCl ⇌ NCC1CC(Cl)C1[SiH3] + Cl: chlorination of a saturated carbon | -32.1
NCC1CCC1[SiH3] + C ⇌ CC1CCC1[SiH3] + CN: exchange of groups with methane | 4.9
NCC1CCC1[SiH3] + ClCl ⇌ NC(Cl)C1CCC1[SiH3] + Cl: chlorination of a saturated carbon | -36.8
NCC1CCC1[SiH3] + [H][H] ⇌ CCC([SiH3])CCN: opening of the four-membered ring with hydrogen | -30.6
NCC1CCC1[SiH3] + [H][H] ⇌ CCC(CN)C[SiH3]: opening of the four-membered ring with hydrogen | -33.3